## Conformers, computed (gas phase, atoms numbered as in the SMILES, hydrogens last, ±0.4 kJ/mol)

### Clc1ccc(/C=C/C=C/C=C/C2CC2)cc1

conformer,shape,ΔE (kJ/mol)
1,C4-C5-C6-C7 177°; C6-C7-C8-C9 180°; C8-C9-C10-C11 -180°; C10-C11-C12-C13 18°,0.00
2,C4-C5-C6-C7 173°; C6-C7-C8-C9 179°; C8-C9-C10-C11 27°; C10-C11-C12-C13 87°,12.86
3,C4-C5-C6-C7 -179°; C6-C7-C8-C9 19°; C8-C9-C10-C11 179°; C10-C11-C12-C13 86°,14.23
4,C4-C5-C6-C7 4°; C6-C7-C8-C9 -179°; C8-C9-C10-C11 26°; C10-C11-C12-C13 -19°,14.24

### Clc1ccc(/C=C/C=C/C=C\C2CC2)cc1

conformer,shape,ΔE (kJ/mol)
1,C4-C5-C6-C7 -168°; C6-C7-C8-C9 -178°; C8-C9-C10-C11 -178°; C10-C11-C12-C13 145°,0.00
2,C4-C5-C6-C7 178°; C6-C7-C8-C9 179°; C8-C9-C10-C11 178°; C10-C11-C12-C13 150°,7.59
3,C4-C5-C6-C7 0°; C6-C7-C8-C9 23°; C8-C9-C10-C11 180°; C10-C11-C12-C13 147°,13.72
4,C4-C5-C6-C7 -1°; C6-C7-C8-C9 -179°; C8-C9-C10-C11 21°; C10-C11-C12-C13 130°,19.56
5,C4-C5-C6-C7 -178°; C6-C7-C8-C9 -13°; C8-C9-C10-C11 -177°; C10-C11-C12-C13 -144°,21.82